Proton affinities, computed (isolated molecules, 298.15 K, from a machine-learned potential, ±0.5 kcal/mol)

CC(C)(C)C(CO)C(=O)NC[N+](=O)[O-]:

{"ion_formed": "CC(C)(C)C(CO)C(=[OH+])NC[N+](=O)[O-]", "atom": "O", "proton_affinity_kcal_per_mol": 211.2}

CC(=O)N1CCC(F)CC1:

{"ion_formed": "CC(=[OH+])N1CCC(F)CC1", "atom": "O", "proton_affinity_kcal_per_mol": 218.7}

CN(C)C(N)C(=O)NCO:

{"ion_formed": "C[NH+](C)C(N)C(=O)NCO", "atom": "N", "proton_affinity_kcal_per_mol": 228.4}
{"ion_formed": "CN(C)C([NH3+])C(=O)NCO", "atom": "N", "proton_affinity_kcal_per_mol": 222.1}
{"ion_formed": "CN(C)C(N)C(=[OH+])NCO", "atom": "O", "proton_affinity_kcal_per_mol": 219.2}

C#Cc1nc(SC)n[nH]1:

{"ion_formed": "C#Cc1[nH]nc(SC)[nH+]1", "atom": "N", "proton_affinity_kcal_per_mol": 218.5}
{"ion_formed": "C#Cc1nc(SC)[nH+][nH]1", "atom": "N", "proton_affinity_kcal_per_mol": 209.4}
{"ion_formed": "C#Cc1nc([SH+]C)n[nH]1", "atom": "S", "proton_affinity_kcal_per_mol": 195.2}